**Electron affinities of radicals, computed (gas phase, 298.15 K, ±0.02 eV)**

radical            anion               electron affinity (eV)
[CH2]C(=O)NCSCN    [CH2-]C(=O)NCSCN    2.010
CC(=O)[CH]SCS      CC(=O)[CH-]SCS      2.072
[CH2]C(=O)OCSCN    [CH2-]C(=O)OCSCN    2.115
CC(=O)OCS[CH]C#N   CC(=O)OCS[CH-]C#N   2.172
CC(=O)[CH]SCO      CC(=O)[CH-]SCO      2.224
CC(=O)OCS[CH]C=O   CC(=O)OCS[CH-]C=O   2.259
[CH2]C(=O)OCSCF    [CH2-]C(=O)OCSCF    2.280
[CH2]C(=O)NCSCO    [CH2-]C(=O)NCSCO    2.333
[CH2]C(=O)OCSCC=O  [CH2-]C(=O)OCSCC=O  2.430
[CH2]C(=O)OCSCC#N  [CH2-]C(=O)OCSCC#N  2.433
[CH2]C(=O)CSCO     [CH2-]C(=O)CSCO     2.585
CC(=O)CSC[S]       CC(=O)CSC[S-]       2.732
CC(=O)[N]CSCN      CC(=O)[N-]CSCN      3.061
CC(=O)NCSC[O]      CC(=O)NCSC[O-]      3.129
CC(=O)[N]CSCO      CC(=O)[N-]CSCO      3.327